Vibrations (calculated, gas phase, harmonic)

O/N=C(\CS)OC(F)(F)F, C3H4F3NO2S

Frequencies (harmonic, cm-1): 33, 52, 93, 153, 172, 259, 300, 314, 359, 380, 396, 453, 549, 586, 632, 657, 731, 746, 811, 854, 939, 1026, 1041, 1197, 1243, 1258, 1270, 1291, 1339, 1423, 1468, 1735, 2709, 3105, 3172, 3847
Zero-point energy: 52.3 kcal/mol
Entropy at 298.15 K (vibrations below 60 cm^-1 counted as 60): 422.2 J/(mol K)
Rotational constants (GHz): 1.862, 0.701, 0.591

FCNCCc1ccccc1, C9H12FN

Frequencies (harmonic, cm-1): 39, 59, 81, 135, 153, 249, 350, 380, 412, 417, 498, 540, 595, 629, 695, 714, 762, 781, 848, 864, 898, 930, 958, 991, 1006, 1018, 1023, 1030, 1051, 1104, 1156, 1173, 1200, 1208, 1233, 1249, 1274, 1331, 1347, 1364, 1377, 1398, 1414, 1486, 1488, 1496, 1519, 1534, 1538, 1631, 1654, 3038, 3047, 3081, 3087, 3118, 3149, 3164, 3179, 3188, 3196, 3207, 3561
Zero-point energy: 123.4 kcal/mol
Entropy at 298.15 K (vibrations below 60 cm^-1 counted as 60): 419.7 J/(mol K)
Rotational constants (GHz): 2.111, 0.678, 0.586

CC(C)(C)c1cocc1CO, C9H14O2

Frequencies (harmonic, cm-1): 46, 101, 142, 164, 201, 263, 269, 293, 304, 307, 340, 360, 364, 410, 470, 488, 593, 619, 674, 735, 794, 820, 846, 889, 948, 957, 966, 976, 1050, 1054, 1056, 1091, 1126, 1185, 1207, 1248, 1248, 1270, 1281, 1330, 1365, 1396, 1398, 1408, 1426, 1429, 1486, 1495, 1497, 1510, 1514, 1522, 1536, 1581, 1640, 3024, 3028, 3030, 3034, 3100, 3103, 3108, 3112, 3112, 3130, 3134, 3269, 3287, 3832
Zero-point energy: 135.8 kcal/mol
Entropy at 298.15 K (vibrations below 60 cm^-1 counted as 60): 431.6 J/(mol K)
Rotational constants (GHz): 1.322, 1.089, 0.710

C[C@H](c1cccc2ccccc12)[C@H]1C[C@H]2CCCC[C@@H]2[C@@H](C=O)C1, C23H28O

Frequencies (harmonic, cm-1): 18, 28, 48, 70, 82, 107, 128, 152, 161, 172, 180, 201, 210, 246, 275, 276, 288, 320, 340, 358, 370, 404, 406, 433, 442, 450, 472, 482, 503, 512, 527, 550, 574, 615, 621, 671, 703, 727, 746, 793, 803, 804, 812, 843, 849, 860, 862, 876, 884, 894, 898, 923, 946, 951, 964, 972, 989, 998, 1003, 1014, 1018, 1036, 1041, 1050, 1063, 1074, 1079, 1099, 1111, 1119, 1124, 1144, 1154, 1161, 1164, 1182, 1187, 1190, 1194, 1229, 1236, 1250, 1259, 1267, 1280, 1286, 1297, 1309, 1311, 1316, 1335, 1336, 1352, 1362, 1374, 1379, 1387, 1388, 1391, 1395, 1398, 1407, 1410, 1412, 1420, 1427, 1431, 1474, 1483, 1490, 1491, 1494, 1497, 1500, 1507, 1509, 1519, 1553, 1628, 1641, 1670, 1774, 2904, 2969, 2994, 2999, 3005, 3008, 3010, 3013, 3018, 3023, 3024, 3027, 3046, 3053, 3061, 3072, 3073, 3078, 3099, 3121, 3125, 3173, 3176, 3185, 3192, 3200, 3205, 3208
Zero-point energy: 287.2 kcal/mol
Entropy at 298.15 K (vibrations below 60 cm^-1 counted as 60): 614.6 J/(mol K)
Rotational constants (GHz): 0.414, 0.133, 0.121

C[C@H](c1cccc2ccccc12)[C@H]1C[C@@H]2CCCC[C@H]2[C@H](C=O)C1, C23H28O

Frequencies (harmonic, cm-1): 13, 26, 50, 54, 64, 92, 98, 153, 167, 176, 185, 221, 224, 236, 266, 276, 321, 331, 345, 371, 396, 400, 402, 434, 438, 449, 475, 483, 499, 516, 529, 534, 581, 589, 612, 664, 675, 740, 746, 791, 792, 802, 807, 828, 850, 856, 864, 871, 874, 891, 919, 924, 940, 956, 970, 981, 988, 996, 1000, 1018, 1026, 1041, 1048, 1050, 1070, 1077, 1089, 1090, 1100, 1115, 1119, 1136, 1154, 1161, 1171, 1179, 1183, 1185, 1199, 1226, 1231, 1251, 1252, 1266, 1275, 1277, 1296, 1300, 1310, 1321, 1335, 1338, 1353, 1364, 1372, 1377, 1379, 1387, 1389, 1391, 1397, 1402, 1405, 1408, 1414, 1418, 1428, 1475, 1483, 1488, 1489, 1493, 1496, 1498, 1503, 1506, 1519, 1555, 1626, 1639, 1669, 1777, 2882, 2961, 3002, 3006, 3010, 3012, 3016, 3018, 3022, 3028, 3035, 3050, 3061, 3062, 3069, 3075, 3079, 3086, 3096, 3116, 3120, 3172, 3174, 3179, 3185, 3199, 3202, 3214
Zero-point energy: 287.1 kcal/mol
Entropy at 298.15 K (vibrations below 60 cm^-1 counted as 60): 617.9 J/(mol K)
Rotational constants (GHz): 0.372, 0.169, 0.136

C[C@H](c1cccc2ccccc12)[C@H]1C[C@@H]2CCCC[C@H]2[C@@H](C=O)C1, C23H28O

Frequencies (harmonic, cm-1): 13, 24, 38, 64, 73, 93, 103, 130, 169, 173, 180, 208, 233, 245, 253, 287, 292, 326, 335, 349, 361, 377, 417, 430, 441, 462, 476, 478, 510, 519, 549, 578, 583, 620, 636, 670, 693, 729, 741, 783, 793, 803, 809, 819, 834, 856, 867, 870, 874, 881, 901, 921, 932, 956, 968, 970, 986, 987, 996, 1010, 1033, 1036, 1048, 1054, 1066, 1076, 1094, 1099, 1109, 1111, 1128, 1136, 1150, 1156, 1160, 1172, 1184, 1193, 1216, 1222, 1229, 1252, 1261, 1264, 1278, 1281, 1288, 1310, 1317, 1329, 1331, 1341, 1347, 1355, 1373, 1376, 1382, 1387, 1390, 1394, 1399, 1404, 1409, 1411, 1416, 1424, 1429, 1474, 1483, 1489, 1491, 1494, 1496, 1498, 1504, 1506, 1511, 1555, 1626, 1639, 1670, 1770, 2927, 2982, 2995, 3005, 3008, 3012, 3018, 3019, 3022, 3030, 3036, 3041, 3064, 3068, 3073, 3075, 3077, 3080, 3094, 3112, 3122, 3171, 3173, 3179, 3186, 3198, 3202, 3217
Zero-point energy: 287.2 kcal/mol
Entropy at 298.15 K (vibrations below 60 cm^-1 counted as 60): 618.8 J/(mol K)
Rotational constants (GHz): 0.390, 0.145, 0.135